## Computed reaction enthalpies from bond strengths (gas phase, 298.15 K, bond dissociation enthalpies in kcal/mol, from a machine-learned potential, ±0.5 kcal/mol)

C#CCC1OCOO1 + [H][H] (hydrogen) → CC1OCOO1 + C#C (acetylene)
Broken: C-C in C#CCC1OCOO1 125.6, H-H in [H][H] (hydrogen) 104.1
Formed: C-H in CC1OCOO1 103.9, C-H in C#C (acetylene) 133.2
ΔH = 229.7 - 237.1 = -7.4 kcal/mol